Reaction enthalpies from bond strengths (calculated, isolated molecules, 298.15 K, bond dissociation enthalpies in kJ/mol, ±3 kJ/mol):

CC(=O)Nc1cccc(COC(F)(F)F)c1 + chlorine (ClCl) -> hydrogen chloride (Cl) + O=C(CCl)Nc1cccc(COC(F)(F)F)c1; broken H-C in CC(=O)Nc1cccc(COC(F)(F)F)c1 409.8, Cl-Cl in chlorine (ClCl) 242.0; formed H-Cl in hydrogen chloride (Cl) 431.1, C-Cl in O=C(CCl)Nc1cccc(COC(F)(F)F)c1 332.9; ΔH 651.8 - 764.0 = -112.2 kJ/mol